# Conformers, computed (gas phase, atoms numbered as in the SMILES, hydrogens last, ±0.004 eV)

## N#Cc1ccc([C@H]2C=C2c2ccco2)cc1

conformer: shape, ΔE (eV)
1: C5-C6-C7-C8 -31°; C8-C9-C10-C11 177°, 0.000
2: C5-C6-C7-C8 -121°; C8-C9-C10-C11 1°, 0.153

## N#Cc1ccc([C@H]2C=C2c2cccs2)cc1

1: C5-C6-C7-C8 -31°; C8-C9-C10-C11 173°, 0.000
2: C5-C6-C7-C8 -31°; C8-C9-C10-C11 176°, 0.000

## NC(=O)C1=CC1

1: H7-N1-C2-O3 1°; N1-C2-C4-C5 -180°, 0.000
2: H7-N1-C2-O3 7°; N1-C2-C4-C5 -3°, 0.032

## NC(=O)C1=C[C@H]1C1CC1

1: H10-N1-C2-O3 -2°; N1-C2-C4-C5 22°; C5-C6-C7-C8 125°, 0.000
2: H10-N1-C2-O3 -174°; N1-C2-C4-C5 -170°; C5-C6-C7-C8 -117°, 0.009
3: H10-N1-C2-O3 8°; N1-C2-C4-C5 173°; C5-C6-C7-C8 59°, 0.014
4: H10-N1-C2-O3 5°; N1-C2-C4-C5 -7°; C5-C6-C7-C8 -115°, 0.059

## NC(=O)[C@H]1C=C1B(O)O

1: H10-N1-C2-O3 175°; N1-C2-C4-C5 130°; C5-C6-B7-O8 86°; C6-B7-O8-H14 -1°; C6-B7-O9-H15 180°; hydrogen bond O8-H···O3 1.89 Å, 0.000
2: H10-N1-C2-O3 175°; N1-C2-C4-C5 131°; C5-C6-B7-O8 89°; C6-B7-O8-H14 -2°; C6-B7-O9-H15 0°; hydrogen bond O8-H···O3 1.92 Å, 0.082
3: H10-N1-C2-O3 -5°; N1-C2-C4-C5 -28°; C5-C6-B7-O8 3°; C6-B7-O8-H14 180°; C6-B7-O9-H15 -1°, 0.183

## NC(=O)[C@H]1C=C1[C@@H]1CO1

1: H10-N1-C2-O3 8°; N1-C2-C4-C5 -59°; C5-C6-C7-C8 -174°; hydrogen bond N1-H···O9 2.22 Å, 0.000
2: H10-N1-C2-O3 174°; N1-C2-C4-C5 150°; C5-C6-C7-C8 68°, 0.029
3: H10-N1-C2-O3 177°; N1-C2-C4-C5 57°; C5-C6-C7-C8 67°, 0.227